# Calculated effects of one substituent (isolated molecules, 298.15 K, from a machine-learned potential, ±0.5 kcal/mol)

## Bond dissociation enthalpy

substituent: molecule; product; bond dissociation enthalpy (kcal/mol)
4-aminophenyl: CS(=O)(=O)CCc1ccc(N)cc1; [CH2]S(C)(=O)=O + [CH2]c1ccc(N)cc1; 81.3
phenyl: CS(=O)(=O)CCc1ccccc1; [CH2]S(C)(=O)=O + [CH2]c1ccccc1; 81.7
formyl: CS(=O)(=O)CCC=O; [CH2]S(C)(=O)=O + [CH2]C=O; 86.4
bromo: CS(=O)(=O)CCBr; [CH2]S(C)(=O)=O + [CH2]Br; 91.1
chloromethyl: CS(=O)(=O)CCCCl; [CH2]S(C)(=O)=O + [CH2]CCl; 92.6
H: CCS(C)(=O)=O; [CH3] + [CH2]S(C)(=O)=O; 93.3
cyanomethyl: CS(=O)(=O)CCCC#N; [CH2]S(C)(=O)=O + [CH2]CC#N; 94.0
methoxymethyl: COCCCS(C)(=O)=O; [CH2]COC + [CH2]S(C)(=O)=O; 94.1

substituent: molecule; product; bond dissociation enthalpy (kcal/mol)
formyl: CC(C)COC(=O)NCC=O; CC(C)COC(=O)N[CH]C=O + [H]; 79.2
methoxycarbonyl: COC(=O)CNC(=O)OCC(C)C; COC(=O)[CH]NC(=O)OCC(C)C + [H]; 83.8
nitro: CC(C)COC(=O)NC[N+](=O)[O-]; CC(C)COC(=O)N[CH][N+](=O)[O-] + [H]; 88.6
methylthio: CSCNC(=O)OCC(C)C; CS[CH]NC(=O)OCC(C)C + [H]; 92.3
H: CNC(=O)OCC(C)C; [CH2]NC(=O)OCC(C)C + [H]; 93.9
isopropyl: CC(C)CNC(=O)OCC(C)C; CC(C)[CH]NC(=O)OCC(C)C + [H]; 94.7
trifluoromethyl: CC(C)COC(=O)NCC(F)(F)F; CC(C)COC(=O)N[CH]C(F)(F)F + [H]; 94.8
tert-butyl: CC(C)COC(=O)NCC(C)(C)C; CC(C)COC(=O)N[CH]C(C)(C)C + [H]; 95.8

## Oxime formation with NO

substituent: molecule; product; reaction enthalpy (kcal/mol)
H: CS(=O)(=O)C(=O)C=O; CS(=O)(=O)C(=O)C=NO + O; -18.8
carboxy: CS(=O)(=O)C(=O)C(=O)C(=O)O; CS(=O)(=O)C(=O)C(=NO)C(=O)O + O; -16.9
methoxymethyl: COCC(=O)C(=O)S(C)(=O)=O; COCC(=NO)C(=O)S(C)(=O)=O + O; -14.5
2-thienyl: CS(=O)(=O)C(=O)C(=O)c1cccs1; CS(=O)(=O)C(=O)C(=NO)c1cccs1 + O; -14.4
4-fluorophenyl: CS(=O)(=O)C(=O)C(=O)c1ccc(F)cc1; CS(=O)(=O)C(=O)C(=NO)c1ccc(F)cc1 + O; -13.9
4-methoxyphenyl: COc1ccc(C(=O)C(=O)S(C)(=O)=O)cc1; COc1ccc(C(=NO)C(=O)S(C)(=O)=O)cc1 + O; -11.6